Electron affinities of radicals, calculated (gas phase, 298.15 K, from a machine-learned potential, ±0.5 kcal/mol)

| radical | anion | electron affinity (kcal/mol) |
| --- | --- | --- |
| C=C(C)CNC(=O)[CH]C(C)(C)C | C=C(C)CNC(=O)[CH-]C(C)(C)C | 38.5 |
| O=C(O)[C]([SiH3])C[SiH3] | O=C(O)[C-]([SiH3])C[SiH3] | 52.8 |
| C=C(C)C[N]C(=O)CC(C)(C)C | C=C(C)C[N-]C(=O)CC(C)(C)C | 66.5 |